# Electron affinities of radicals (computed, gas phase, 298.15 K, ±0.02 eV)

| radical | anion | electron affinity (eV) |
| --- | --- | --- |
| N#C[CH]OC(=O)C(O)C(F)(F)F | N#C[CH-]OC(=O)C(O)C(F)(F)F | 2.325 |
| N#CCOC(=O)[C](O)C(F)(F)F | N#CCOC(=O)[C-](O)C(F)(F)F | 2.642 |
| N#CCOC(=O)C([O])C(F)(F)F | N#CCOC(=O)C([O-])C(F)(F)F | 3.652 |
| N#C[CH]OC(=O)C(O)CN | N#C[CH-]OC(=O)C(O)CN | 2.082 |
| N#CCOC(=O)[C](O)CN | N#CCOC(=O)[C-](O)CN | 1.787 |
| N#CCOC(=O)C([O])CN | N#CCOC(=O)C([O-])CN | 2.896 |
| N#C[CH]OC(=O)C(O)Cc1ccccc1 | N#C[CH-]OC(=O)C(O)Cc1ccccc1 | 2.104 |
| N#CCOC(=O)[C](O)Cc1ccccc1 | N#CCOC(=O)[C-](O)Cc1ccccc1 | 1.812 |
| N#CCOC(=O)C([O])Cc1ccccc1 | N#CCOC(=O)C([O-])Cc1ccccc1 | 2.911 |
| N#C[CH]OC(=O)C(O)Cl | N#C[CH-]OC(=O)C(O)Cl | 2.253 |
| N#CCOC(=O)[C](O)Cl | N#CCOC(=O)[C-](O)Cl | 2.004 |
| N#C[CH]OC(=O)C(O)F | N#C[CH-]OC(=O)C(O)F | 2.247 |
| N#CCOC(=O)[C](O)F | N#CCOC(=O)[C-](O)F | 1.790 |
| N#CCOC(=O)C([O])F | N#CCOC(=O)C([O-])F | 3.613 |
| N#C[CH]OC(=O)C(O)O | N#C[CH-]OC(=O)C(O)O | 2.118 |
| N#CCOC(=O)[C](O)O | N#CCOC(=O)[C-](O)O | 1.484 |
| N#CCOC(=O)C([O])O | N#CCOC(=O)C([O-])O | 3.285 |
| N#C[CH]OC(=O)C(O)[N+](=O)[O-] | N#C[CH-]OC(=O)C(O)[N+](=O)[O-] | 2.411 |
| N#CCOC(=O)C([O])[N+](=O)[O-] | N#CCOC(=O)C([O-])[N+](=O)[O-] | 4.052 |
| [NH]C(=O)C(O)C(=O)OCBr | [NH-]C(=O)C(O)C(=O)OCBr | 3.694 |
| NC(=O)[C](O)C(=O)OCBr | NC(=O)[C-](O)C(=O)OCBr | 2.427 |
| NC(=O)C([O])C(=O)OCBr | NC(=O)C([O-])C(=O)OCBr | 3.241 |
| [NH]C(=O)C(O)C(=O)OCC(=O)O | [NH-]C(=O)C(O)C(=O)OCC(=O)O | 4.325 |
| NC(=O)[C](O)C(=O)OCC(=O)O | NC(=O)[C-](O)C(=O)OCC(=O)O | 2.600 |
| NC(=O)C([O])C(=O)OCC(=O)O | NC(=O)C([O-])C(=O)OCC(=O)O | 3.406 |
| NC(=O)C(O)C(=O)O[CH]C(=O)O | NC(=O)C(O)C(=O)O[CH-]C(=O)O | 2.630 |
| NC(=O)C(O)C(=O)OCC([O])=O | NC(=O)C(O)C(=O)OCC(=O)[O-] | 4.629 |
| [NH]C(=O)C(O)C(=O)OCC(F)(F)F | [NH-]C(=O)C(O)C(=O)OCC(F)(F)F | 3.809 |
| NC(=O)[C](O)C(=O)OCC(F)(F)F | NC(=O)[C-](O)C(=O)OCC(F)(F)F | 2.371 |
| NC(=O)C([O])C(=O)OCC(F)(F)F | NC(=O)C([O-])C(=O)OCC(F)(F)F | 3.235 |
| [NH]C(=O)C(O)C(=O)OCC=O | [NH-]C(=O)C(O)C(=O)OCC=O | 3.738 |
| NC(=O)[C](O)C(=O)OCC=O | NC(=O)[C-](O)C(=O)OCC=O | 2.205 |
| NC(=O)C([O])C(=O)OCC=O | NC(=O)C([O-])C(=O)OCC=O | 3.286 |
| NC(=O)C(O)C(=O)O[CH]C=O | NC(=O)C(O)C(=O)O[CH-]C=O | 2.960 |
| [NH]C(=O)C(O)C(=O)OCCO | [NH-]C(=O)C(O)C(=O)OCCO | 3.704 |
| NC(=O)[C](O)C(=O)OCCO | NC(=O)[C-](O)C(=O)OCCO | 2.197 |
| NC(=O)C([O])C(=O)OCCO | NC(=O)C([O-])C(=O)OCCO | 3.217 |